Heats of reaction (computed, gas phase, 298.15 K, ±0.5 kcal/mol)

reaction	type	reaction enthalpy (kcal/mol)
CC(Br)CC(O)Cl + hydrogen chloride, Cl -> CC(Br)CCO + chlorine, ClCl	reverse of the chlorination of a saturated carbon	34.1